## Calculated conformers (gas phase, atoms numbered as in the SMILES, hydrogens last, from a machine-learned potential, ±0.1 kcal/mol)

### Cc1ccc([P@@H]CC=O)cc1

| conformer | shape | relative energy (kcal/mol) |
| --- | --- | --- |
| 1 | C4-C5-P6-C7 91°; C5-P6-C7-C8 52°; P6-C7-C8-O9 98° | 0.00 |
| 2 | C4-C5-P6-C7 -74°; C5-P6-C7-C8 177°; P6-C7-C8-O9 -109° | 1.17 |
| 3 | C4-C5-P6-C7 95°; C5-P6-C7-C8 61°; P6-C7-C8-O9 22° | 1.33 |
| 4 | C4-C5-P6-C7 108°; C5-P6-C7-C8 -72°; P6-C7-C8-O9 -104° | 1.72 |
| 5 | C4-C5-P6-C7 -75°; C5-P6-C7-C8 156°; P6-C7-C8-O9 103° | 1.87 |

### N=CCF

| conformer | shape | relative energy (kcal/mol) |
| --- | --- | --- |
| 1 | N1-C2-C3-F4 0° | 0.00 |
| 2 | N1-C2-C3-F4 143° | 0.78 |
| 3 | N1-C2-C3-F4 -143° | 2.25 |
| 4 | N1-C2-C3-F4 0° | 2.72 |

### O=C=C(CC=O)c1ccco1

| conformer | shape | relative energy (kcal/mol) |
| --- | --- | --- |
| 1 | C2-C3-C4-C5 113°; C3-C4-C5-O6 129°; C2-C3-C7-C8 -178° | 0.00 |
| 2 | C2-C3-C4-C5 103°; C3-C4-C5-O6 -155°; C2-C3-C7-C8 178° | 1.12 |
| 3 | C2-C3-C4-C5 119°; C3-C4-C5-O6 142°; C2-C3-C7-C8 -25° | 1.97 |
| 4 | C2-C3-C4-C5 116°; C3-C4-C5-O6 -7°; C2-C3-C7-C8 -25° | 1.99 |
| 5 | C2-C3-C4-C5 117°; C3-C4-C5-O6 153°; C2-C3-C7-C8 -6° | 2.02 |

### C=NCS(C)(=O)=O

| conformer | shape | relative energy (kcal/mol) |
| --- | --- | --- |
| 1 | C1-N2-C3-S4 105°; N2-C3-S4-C5 58° | 0.00 |
| 2 | C1-N2-C3-S4 95°; N2-C3-S4-C5 -179° | 3.74 |

### Cc1ccc([C@@H](O)[C@@H](O)C[C@@H]2CO2)cc1

| conformer | shape | relative energy (kcal/mol) |
| --- | --- | --- |
| 1 | C4-C5-C6-O7 166°; C5-C6-O7-H22 172°; C5-C6-C8-O9 179°; C6-C8-O9-H24 157°; C6-C8-C10-C11 175°; hydrogen bond O7-H···O9 2.20 Å; hydrogen bond O9-H···O13 1.98 Å | 0.00 |
| 2 | C4-C5-C6-O7 144°; C5-C6-O7-H22 -160°; C5-C6-C8-O9 67°; C6-C8-O9-H24 -55°; C6-C8-C10-C11 -51°; hydrogen bond O7-H···O13 2.04 Å | 0.50 |
| 3 | C4-C5-C6-O7 165°; C5-C6-O7-H22 62°; C5-C6-C8-O9 -180°; C6-C8-O9-H24 32°; C6-C8-C10-C11 -76°; hydrogen bond O7-H···O13 1.85 Å; hydrogen bond O9-H···O7 2.16 Å | 1.18 |
| 4 | C4-C5-C6-O7 -48°; C5-C6-O7-H22 86°; C5-C6-C8-O9 -74°; C6-C8-O9-H24 164°; C6-C8-C10-C11 171°; hydrogen bond O7-H···O9 2.10 Å; hydrogen bond O9-H···O13 1.99 Å | 2.29 |
| 5 | C4-C5-C6-O7 141°; C5-C6-O7-H22 -45°; C5-C6-C8-O9 59°; C6-C8-O9-H24 159°; C6-C8-C10-C11 172°; hydrogen bond O9-H···O13 2.02 Å | 2.62 |

### Cc1ccc([C@@H](O)[C@@H](O)C[C@H]2CO2)cc1

| conformer | shape | relative energy (kcal/mol) |
| --- | --- | --- |
| 1 | C4-C5-C6-O7 -15°; C5-C6-O7-H22 174°; C5-C6-C8-O9 -178°; C6-C8-O9-H24 113°; C6-C8-C10-C11 -65°; hydrogen bond O7-H···O9 2.26 Å; hydrogen bond O9-H···O13 1.95 Å | 0.00 |
| 2 | C4-C5-C6-O7 -37°; C5-C6-O7-H22 -172°; C5-C6-C8-O9 54°; C6-C8-O9-H24 -52°; C6-C8-C10-C11 75°; hydrogen bond O7-H···O13 1.88 Å | 0.64 |
| 3 | C4-C5-C6-O7 131°; C5-C6-O7-H22 87°; C5-C6-C8-O9 -73°; C6-C8-O9-H24 173°; C6-C8-C10-C11 175°; hydrogen bond O7-H···O9 2.10 Å; hydrogen bond O9-H···O13 1.94 Å | 0.99 |
| 4 | C4-C5-C6-O7 166°; C5-C6-O7-H22 167°; C5-C6-C8-O9 -178°; C6-C8-O9-H24 -79°; C6-C8-C10-C11 176°; hydrogen bond O7-H···O9 2.23 Å | 1.26 |